Distorted molecules: calculated positions (Å) and forces (eV/Å, ±0.009); atoms in the order of the SMILES, hydrogens last

FC(F)/C=C\[C@@H]1C[C@H]1c1ccncc1

Energy above the relaxed shape: 0.400 eV

atom x y z Fx Fy Fz
F1 0.893 -0.575 -4.226 -0.213 -0.128 0.381
C2 -0.235 -0.141 -3.564 1.283 1.454 -0.626
F3 -1.193 -0.103 -4.510 -0.535 -0.036 -0.081
C4 0.044 1.252 -3.039 -0.705 -1.279 -0.202
C5 -0.153 1.603 -1.772 0.300 0.162 -0.109
C6 -0.613 0.781 -0.661 0.024 -0.500 0.575
C7 -1.318 1.421 0.480 -1.436 1.357 0.621
C8 0.074 0.943 0.736 -0.737 0.899 -1.467
C9 0.338 -0.237 1.518 1.224 0.328 0.381
C10 -0.551 -1.269 1.623 0.921 -1.534 1.576
C11 -0.241 -2.354 2.433 0.871 -0.979 0.882
N12 0.940 -2.490 3.124 -2.087 -0.052 -0.887
C13 1.751 -1.469 2.976 3.024 -0.163 1.257
C14 1.551 -0.350 2.204 -0.980 0.185 -0.300
H15 -0.491 -0.852 -2.811 -0.176 -0.553 0.353
H16 0.332 1.973 -3.778 0.211 0.145 -0.201
H17 0.078 2.624 -1.535 0.000 0.436 0.273
H18 -0.925 -0.240 -0.862 0.153 0.205 -0.038
H19 -2.141 0.878 0.960 0.455 0.044 -0.276
H20 -1.559 2.527 0.454 0.679 -1.388 -0.090
H21 0.812 1.717 0.751 0.392 0.182 0.076
H22 -1.478 -1.292 1.178 -1.881 0.226 -1.110
H23 -0.933 -3.202 2.583 0.314 0.680 -0.287
H24 2.743 -1.569 3.526 -1.354 0.197 -0.687
H25 2.271 0.445 2.169 0.250 0.112 -0.013

O=C(O)[C@@H](CCl)N[C@H]1CO1

Energy above the relaxed shape: 3.391 eV

atom x y z Fx Fy Fz
O1 -1.903 -1.023 -0.153 5.541 -0.747 -0.154
C2 -0.592 -1.296 -0.264 -11.272 -1.229 1.466
O3 -0.248 -2.522 0.026 4.777 1.581 -1.387
C4 0.166 -0.280 -0.872 4.982 1.190 0.358
C5 -0.301 0.121 -2.224 8.273 -2.177 -1.973
Cl6 -0.127 -1.327 -3.403 -0.432 0.996 0.947
N7 0.232 0.961 -0.005 2.720 -1.498 -4.292
C8 1.008 0.823 1.097 -9.926 2.177 5.020
C9 0.291 1.367 2.443 5.909 0.470 -0.895
O10 0.301 0.026 2.133 0.181 -1.135 0.159
H11 -0.902 -3.034 0.406 -2.639 -0.958 1.088
H12 1.213 -0.698 -0.902 -0.636 0.735 -0.484
H13 -1.177 0.476 -2.274 -6.741 2.241 -0.292
H14 0.451 0.864 -2.656 -1.133 -0.970 0.760
H15 -0.674 1.079 0.192 -4.156 1.199 1.368
H16 1.922 0.654 0.989 7.653 -1.301 -0.479
H17 -0.532 2.026 2.418 -1.259 0.086 -0.337
H18 1.133 1.698 3.179 -1.843 -0.661 -0.872

O=CC[C@@H](CF)C[SiH3]

Energy above the relaxed shape: 0.146 eV

atom x y z Fx Fy Fz
O1 0.377 2.914 -0.549 -0.001 -0.002 -0.024
C2 0.298 2.427 0.553 -0.005 -0.021 0.005
C3 0.189 0.954 0.828 0.045 -0.015 0.072
C4 0.283 0.068 -0.409 1.975 -1.326 2.427
C5 1.699 0.073 -0.953 0.053 -0.061 0.097
F6 2.567 -0.463 -0.002 0.004 0.012 -0.028
C7 -0.184 -1.363 -0.113 0.007 -0.040 0.020
Si8 -2.030 -1.571 0.132 0.021 0.007 0.005
H9 0.290 3.074 1.447 0.002 0.007 0.007
H10 0.964 0.686 1.551 -0.003 0.006 0.017
H11 -0.760 0.808 1.353 -0.007 -0.001 -0.003
H12 -0.288 0.474 -1.132 -2.085 1.437 -2.601
H13 1.773 -0.548 -1.845 0.000 0.003 -0.006
H14 2.038 1.082 -1.177 0.005 0.004 -0.003
H15 0.095 -2.013 -0.949 -0.004 0.006 0.009
H16 0.350 -1.753 0.756 0.004 -0.011 0.007
H17 -2.521 -0.775 1.277 -0.004 -0.006 0.001
H18 -2.348 -2.990 0.380 -0.005 0.000 -0.005
H19 -2.743 -1.117 -1.080 -0.002 -0.001 0.005